Heats of reaction, computed (gas phase, 298.15 K, ±0.6 kcal/mol)

reaction: ΔH (kcal/mol) | Gibbs energy of reaction (kcal/mol) | log10 K
CC(C)(C)c1ncco1 + C (methane) ⇌ CC(C)C (isobutane) + Cc1ncco1: 4.3 | 2.2 | -1.6
CC(C)(C)c1ncco1 + O[N+](=O)[O-] (nitric acid) ⇌ CC(C)(C)c1ncc([N+](=O)[O-])o1 + O (water): -23.7 | -22.4 | 16.4
CC(C)(C)c1ncco1 + O[N+](=O)[O-] (nitric acid) ⇌ CC(C)(C)c1nc([N+](=O)[O-])co1 + O (water): -25.6 | -24.3 | 17.8
CC(C)(C)c1ncco1 + ClCl (chlorine) ⇌ CC(C)(CCl)c1ncco1 + Cl (hydrogen chloride): -28.0 | -27.4 | 20.1
c1nc2c(s1)CCNC2 + ClCl (chlorine) ⇌ ClC1CNCc2ncsc21 + Cl (hydrogen chloride): -30.7 | -30.2 | 22.1
c1nc2c(s1)CCNC2 + O[N+](=O)[O-] (nitric acid) ⇌ O=[N+]([O-])c1nc2c(s1)CCNC2 + O (water): -24.7 | -23.4 | 17.2
c1nc2c(s1)CCNC2 + ClCl (chlorine) ⇌ ClC1NCCc2scnc21 + Cl (hydrogen chloride): -34.9 | -34.3 | 25.1
c1nc2c(s1)CCNC2 + ClCl (chlorine) ⇌ Clc1nc2c(s1)CCNC2 + Cl (hydrogen chloride): -27.1 | -26.6 | 19.5
CCC1CC(=O)NC1=O + ClCl (chlorine) ⇌ CCC1C(=O)NC(=O)C1Cl + Cl (hydrogen chloride): -24.9 | -24.1 | 17.7
CCC1CC(=O)NC1=O + ClCl (chlorine) ⇌ CCC1(Cl)CC(=O)NC1=O + Cl (hydrogen chloride): -27.7 | -26.8 | 19.6
CCC1CC(=O)NC1=O + C (methane) ⇌ CC (ethane) + CC1CC(=O)NC1=O: 2.9 | 2.0 | -1.5
CC(=S)P(C)C + ClCl (chlorine) ⇌ CC(=S)P(C)CCl + Cl (hydrogen chloride): -26.7 | -25.8 | 18.9
CC(=S)P(C)C + C (methane) ⇌ CC (ethane) + CP(C)C=S: 7.3 | 6.5 | -4.8
CC(=S)P(C)C + ClCl (chlorine) ⇌ CP(C)C(=S)CCl + Cl (hydrogen chloride): -25.5 | -24.8 | 18.2